Computed forces (±0.009 eV/Å), one bond to hydrogen stretched or pressed. Atoms in the order of the SMILES, hydrogens last

molecule	bond	relaxed length (Å)	length (Å)	force on H, away from its neighbour (eV/Å)	energy above the relaxed shape (eV)
CP(C)[C@@H]1NC(=O)[C@H]1CN	N5–H18	1.007	0.886	8.176	0.433
OCC[C@@H]1CC[C@H]1C(F)(F)F	C3–H15	1.092	1.311	-3.847	0.516
C=CCCCCSC	C3–H13	1.093	1.005	3.655	0.147
C=C(C)/C=C/OC	C3–H11	1.092	0.960	6.326	0.363
FC(F)CC(=S)C(F)F	C7–H13	1.086	0.999	3.825	0.153
O=C(CCF)/N=C\O	O8–H14	0.994	1.193	-2.769	0.391